## Conformers of CN(CC(=O)N[C@@H]1N[C@@](C)(C#N)CCO1)c1nncs1, computed (isolated molecules, atoms numbered as in the SMILES, hydrogens last, machine-learned potential, ±0.1 kcal/mol)

| conformer | shape | relative energy (kcal/mol) |
| --- | --- | --- |
| 1 | C1-N2-C3-C4 -89°; N2-C3-C4-O5 44°; C3-C4-N6-C7 156°; C4-N6-C7-N8 -103°; C1-N2-C16-N17 157°; N6 on C7 equatorial; C10 on C9 equatorial; C11 on C9 axial | 0.00 |
| 2 | C1-N2-C3-C4 72°; N2-C3-C4-O5 -117°; C3-C4-N6-C7 15°; C4-N6-C7-N8 -161°; C1-N2-C16-N17 169°; N6 on C7 equatorial; C10 on C9 equatorial; C11 on C9 axial | 1.75 |
| 3 | C1-N2-C3-C4 131°; N2-C3-C4-O5 164°; C3-C4-N6-C7 -180°; C4-N6-C7-N8 -138°; C1-N2-C16-N17 -14°; N6 on C7 equatorial; C10 on C9 equatorial; C11 on C9 axial | 2.58 |
| 4 | C1-N2-C3-C4 -81°; N2-C3-C4-O5 24°; C3-C4-N6-C7 -172°; C4-N6-C7-N8 -128°; C1-N2-C16-N17 -15°; N6 on C7 equatorial; C10 on C9 equatorial; C11 on C9 axial | 4.51 |
| 5 | C1-N2-C3-C4 73°; N2-C3-C4-O5 -7°; C3-C4-N6-C7 -20°; C4-N6-C7-N8 68°; C1-N2-C16-N17 -166°; N6 on C7 equatorial; C10 on C9 equatorial; C11 on C9 axial | 4.89 |